Conformers of C=C[C@@H](C#CC)N/C=C\S(C)(=O)=O (calculated, gas phase, atoms numbered as in the SMILES, hydrogens last, ±0.004 eV):

| conformer | shape | energy above the lowest (eV) |
| --- | --- | --- |
| 1 | C1-C2-C3-C4 -125°; C2-C3-N7-C8 84°; C3-N7-C8-C9 -163°; C8-C9-S10-C11 -95°; hydrogen bond N7-H···O12 2.00 Å | 0.000 |
| 2 | C1-C2-C3-C4 -1°; C2-C3-N7-C8 158°; C3-N7-C8-C9 162°; C8-C9-S10-C11 99°; hydrogen bond N7-H···O12 2.00 Å | 0.001 |
| 3 | C1-C2-C3-C4 0°; C2-C3-N7-C8 -69°; C3-N7-C8-C9 166°; C8-C9-S10-C11 97°; hydrogen bond N7-H···O12 1.97 Å | 0.013 |
| 4 | C1-C2-C3-C4 121°; C2-C3-N7-C8 61°; C3-N7-C8-C9 167°; C8-C9-S10-C11 98°; hydrogen bond N7-H···O12 2.00 Å | 0.027 |
| 5 | C1-C2-C3-C4 121°; C2-C3-N7-C8 57°; C3-N7-C8-C9 175°; C8-C9-S10-C11 -105°; hydrogen bond N7-H···O13 1.98 Å | 0.039 |